Bond strengths (computed, gas phase, 298.15 K, ±0.02 eV)

**CC1(OC(F)(F)F)CC1**

| bond | radicals formed | bond dissociation enthalpy (eV) |
| --- | --- | --- |
| C-F | CC1(O[C](F)F)CC1 + fluorine atom, [F] | 5.519 |
| C-H | CC1(OC(F)(F)F)[CH]C1 + hydrogen atom, [H] | 4.751 |
| C-O | C[C]1CC1 + [O]C(F)(F)F | 4.584 |
| C-H | [CH2]C1(OC(F)(F)F)CC1 + hydrogen atom, [H] | 4.348 |
| C-C | methyl radical, [CH3] + FC(F)(F)O[C]1CC1 | 4.269 |
| C-O | CC1([O])CC1 + F[C](F)F | 3.947 |

**CC1(S)CCCCCN1**

| bond | radicals formed | bond dissociation enthalpy (eV) |
| --- | --- | --- |
| C-H | [CH2]C1(S)CCCCCN1 + hydrogen atom, [H] | 4.381 |
| C-H | CC1(S)CCC[CH]CN1 + hydrogen atom, [H] | 4.284 |
| C-H | CC1(S)CC[CH]CCN1 + hydrogen atom, [H] | 4.264 |
| C-H | CC1(S)C[CH]CCCN1 + hydrogen atom, [H] | 4.256 |
| C-H | CC1(S)[CH]CCCCN1 + hydrogen atom, [H] | 4.195 |
| N-H | CC1(S)CCCCC[N]1 + hydrogen atom, [H] | 4.090 |
| C-H | CC1(S)CCCC[CH]N1 + hydrogen atom, [H] | 4.014 |
| S-H | CC1([S])CCCCCN1 + hydrogen atom, [H] | 3.752 |
| C-C | methyl radical, [CH3] + S[C]1CCCCCN1 | 3.428 |
| C-S | C[C]1CCCCCN1 + sulfanyl radical, [SH] | 2.961 |

**CC1(S)CCCCS1**

| bond | radicals formed | bond dissociation enthalpy (eV) |
| --- | --- | --- |
| C-H | [CH2]C1(S)CCCCS1 + hydrogen atom, [H] | 4.391 |
| C-H | CC1(S)C[CH]CCS1 + hydrogen atom, [H] | 4.287 |
| C-H | CC1(S)CC[CH]CS1 + hydrogen atom, [H] | 4.270 |
| C-H | CC1(S)[CH]CCCS1 + hydrogen atom, [H] | 4.263 |
| C-H | CC1(S)CCC[CH]S1 + hydrogen atom, [H] | 4.081 |
| S-H | CC1([S])CCCCS1 + hydrogen atom, [H] | 3.665 |
| C-C | methyl radical, [CH3] + S[C]1CCCCS1 | 3.481 |
| C-S | C[C]1CCCCS1 + sulfanyl radical, [SH] | 2.953 |

**CC1(S)COCC1C#N**

| bond | radicals formed | bond dissociation enthalpy (eV) |
| --- | --- | --- |
| C-C | CC1(S)[CH]COC1 + [C]#N | 5.065 |
| C-H | [CH2]C1(S)COCC1C#N + hydrogen atom, [H] | 4.405 |
| C-H | CC1(S)CO[CH]C1C#N + hydrogen atom, [H] | 4.091 |
| C-H | CC1(S)[CH]OCC1C#N + hydrogen atom, [H] | 4.013 |
| S-H | CC1([S])COCC1C#N + hydrogen atom, [H] | 3.849 |
| C-H | CC1(S)COC[C]1C#N + hydrogen atom, [H] | 3.839 |
| C-C | methyl radical, [CH3] + N#CC1COC[C]1S | 3.681 |
| C-S | C[C]1COCC1C#N + sulfanyl radical, [SH] | 3.102 |

**CC12CCC1SCO2**

| bond | radicals formed | bond dissociation enthalpy (eV) |
| --- | --- | --- |
| C-H | [CH2]C12CCC1SCO2 + hydrogen atom, [H] | 4.427 |
| C-H | CC12[CH]CC1SCO2 + hydrogen atom, [H] | 4.336 |
| C-H | CC12C[CH]C1SCO2 + hydrogen atom, [H] | 4.281 |
| C-H | CC12CC[C]1SCO2 + hydrogen atom, [H] | 4.255 |
| C-C | methyl radical, [CH3] + C1O[C]2CCC2S1 | 4.008 |
| C-H | CC12CCC1S[CH]O2 + hydrogen atom, [H] | 3.939 |

**CC12CCCC1CCC2**

| bond | radicals formed | bond dissociation enthalpy (eV) |
| --- | --- | --- |
| C-H | [CH2]C12CCCC1CCC2 + hydrogen atom, [H] | 4.395 |
| C-H | CC12C[CH]CC1CCC2 + hydrogen atom, [H] | 4.284 |
| C-H | CC12[CH]CCC1CCC2 + hydrogen atom, [H] | 4.278 |
| C-H | CC12CCC[C]1CCC2 + hydrogen atom, [H] | 4.254 |
| C-H | CC12CC[CH]C1CCC2 + hydrogen atom, [H] | 4.249 |
| C-C | methyl radical, [CH3] + C1C[C]2CCCC2C1 | 3.827 |

**CC12CCSC1CCO2**

| bond | radicals formed | bond dissociation enthalpy (eV) |
| --- | --- | --- |
| C-H | [CH2]C12CCSC1CCO2 + hydrogen atom, [H] | 4.438 |
| C-H | CC12[CH]CSC1CCO2 + hydrogen atom, [H] | 4.367 |
| C-H | CC12CCSC1[CH]CO2 + hydrogen atom, [H] | 4.247 |
| C-H | CC12CCS[C]1CCO2 + hydrogen atom, [H] | 4.111 |
| C-H | CC12CCSC1C[CH]O2 + hydrogen atom, [H] | 4.081 |
| C-H | CC12C[CH]SC1CCO2 + hydrogen atom, [H] | 4.041 |
| C-C | methyl radical, [CH3] + C1CC2SCC[C]2O1 | 3.832 |